Distorted molecules, calculated positions (Å) and forces (eV/Å, ±0.009). Atoms in the order of the SMILES, hydrogens last

**CP(C)c1ccno1**

Energy above the relaxed shape: 3.536 eV

atom x y z Fx Fy Fz
C1 1.290 -1.377 1.185 -6.550 -1.055 -8.627
P2 1.361 0.116 0.109 -0.577 0.918 1.467
C3 0.963 1.321 1.531 8.919 3.546 -11.375
C4 -0.263 0.082 -0.736 -2.957 -0.666 -1.467
C5 -0.680 0.135 -2.076 2.324 -0.088 3.767
C6 -2.005 -0.002 -2.166 -4.536 0.430 -1.965
N7 -2.522 -0.188 -0.998 -0.344 -0.035 1.769
O8 -1.470 -0.130 -0.109 0.392 -0.433 1.568
H9 1.290 -2.198 0.423 0.702 0.132 1.234
H10 1.924 -1.320 1.843 7.421 0.079 6.250
H11 0.382 -1.474 1.697 -1.677 0.131 0.486
H12 0.212 1.209 1.949 -12.554 -2.735 6.950
H13 0.808 2.319 0.986 0.476 -1.079 0.769
H14 1.733 1.440 2.149 3.306 0.251 2.338
H15 -0.013 0.408 -2.720 3.462 1.199 -4.334
H16 -2.824 0.160 -2.977 2.190 -0.591 1.170

**COC(CC1CC1)(OC)C(=O)O**

Energy above the relaxed shape: 1.670 eV

atom x y z Fx Fy Fz
C1 -1.463 -2.421 0.090 -0.417 -3.097 0.234
O2 -1.295 -1.066 0.075 -1.713 1.970 1.497
C3 -0.157 -0.539 -0.367 2.260 -0.027 -1.449
C4 -0.091 0.992 -0.122 0.234 -1.663 0.620
C5 0.101 1.298 1.330 -2.764 0.432 0.778
C6 1.366 1.555 1.968 3.334 0.900 -5.876
C7 0.482 2.757 1.647 0.704 -2.100 -0.203
O8 -0.009 -0.900 -1.749 0.816 0.866 -0.375
C9 -0.904 -0.281 -2.623 -4.127 -0.789 3.222
C10 1.100 -1.197 0.256 -0.799 0.751 -1.579
O11 1.076 -1.569 1.376 0.753 -0.588 1.342
O12 2.157 -1.258 -0.569 1.513 -1.111 4.120
H13 -0.716 -2.926 0.862 -1.788 0.785 -1.668
H14 -2.570 -2.609 0.335 1.806 0.230 0.097
H15 -1.353 -2.842 -0.955 0.292 0.225 1.155
H16 -1.048 1.362 -0.428 -0.400 0.575 -0.409
H17 0.745 1.410 -0.662 0.068 0.132 -0.584
H18 -0.697 0.824 1.937 0.600 0.553 -0.232
H19 2.301 1.379 1.214 -2.107 0.593 1.894
H20 1.627 1.277 2.895 0.355 -0.862 3.265
H21 0.717 3.405 0.833 0.256 0.126 -0.399
H22 0.098 3.219 2.493 -0.937 0.715 1.201
H23 -0.825 0.751 -2.803 0.755 1.423 0.083
H24 -2.028 -0.431 -2.157 2.451 0.401 -1.200
H25 -0.900 -0.795 -3.506 0.204 -1.321 -2.243
H26 1.929 -1.050 -1.420 -1.349 0.882 -3.287

**CC(=O)Cc1ccnc(-c2cccs2)n1**

Energy above the relaxed shape: 6.737 eV

atom x y z Fx Fy Fz
C1 -1.054 -2.728 1.064 0.625 -5.398 -1.785
C2 0.354 -3.066 0.611 -4.121 0.732 -1.961
O3 1.210 -3.709 1.047 2.943 -2.901 4.289
C4 0.600 -2.665 -0.728 4.419 -2.677 -2.834
C5 0.963 -1.369 -0.606 6.031 13.379 1.615
C6 2.371 -0.844 -0.494 -3.349 1.848 0.503
C7 2.602 0.572 -0.302 -2.683 -1.132 0.242
N8 1.661 1.560 -0.128 8.304 0.087 0.727
C9 0.551 1.055 -0.101 -7.009 -0.635 -3.207
C10 -0.569 1.935 -0.301 -2.096 5.561 3.149
C11 -0.596 3.334 0.039 -0.488 0.858 -0.707
C12 -1.969 3.994 0.074 2.923 -0.318 -1.247
C13 -2.872 3.004 -0.211 1.913 0.377 0.867
S14 -2.200 1.421 -0.299 -0.848 -0.311 -0.728
N15 0.099 -0.083 -0.527 0.242 -9.321 -0.012
H16 -1.790 -3.442 0.499 1.233 2.017 0.189
H17 -1.263 -1.760 1.170 -1.083 3.675 -0.122
H18 -1.060 -3.237 1.933 -0.448 -0.977 3.732
H19 1.592 -3.233 -1.171 -3.112 1.052 0.702
H20 -0.189 -2.415 -1.272 -4.191 -1.143 -3.135
H21 3.249 -1.405 -0.406 0.952 -1.294 -0.285
H22 3.533 0.960 -0.154 2.736 0.357 -0.082
H23 0.320 3.972 0.132 -0.827 -0.976 0.015
H24 -2.116 5.159 0.018 0.165 -2.693 0.382
H25 -3.862 3.218 -0.380 -2.229 -0.167 -0.304

**NC(=O)N(C(=O)O)c1cccs1**

Energy above the relaxed shape: 1.593 eV

atom x y z Fx Fy Fz
N1 -0.107 -1.758 -1.384 0.034 0.100 -0.214
C2 -0.006 -0.501 -1.850 -0.078 -0.032 0.914
O3 0.094 -0.260 -3.050 0.080 1.287 -0.397
N4 -0.027 0.508 -0.887 0.080 -0.084 -0.927
C5 0.046 1.907 -1.204 -0.155 1.902 3.168
O6 0.006 2.716 -0.324 -0.276 -0.351 3.235
O7 0.153 2.446 -2.330 0.303 -5.847 -7.025
C8 -0.139 0.187 0.485 -0.018 0.073 0.094
C9 0.877 -0.118 1.343 0.012 -0.015 0.002
C10 0.403 -0.396 2.653 0.055 -0.013 -0.029
C11 -0.955 -0.291 2.750 -0.027 0.014 -0.034
S12 -1.674 0.148 1.263 -0.011 0.009 0.004
H13 -0.141 -1.964 -0.404 -0.002 0.036 0.015
H14 -0.073 -2.494 -2.062 -0.006 -0.031 0.000
H15 0.157 1.343 -2.995 0.030 2.938 1.200
H16 1.914 -0.125 1.044 -0.008 0.010 0.006
H17 1.040 -0.655 3.485 -0.007 0.009 -0.010
H18 -1.570 -0.438 3.621 -0.005 -0.004 -0.001

**C=C/C=C\CO[C@H](C=C)c1ccc(C#N)cc1**

Energy above the relaxed shape: 3.999 eV

atom x y z Fx Fy Fz
C1 0.395 -2.441 3.146 -0.032 0.038 1.328
C2 0.062 -2.205 1.863 -1.070 -0.819 2.359
C3 -1.273 -2.438 1.333 3.108 0.230 2.179
C4 -1.620 -2.277 0.117 -4.243 1.775 -5.249
C5 -0.834 -1.647 -1.033 -1.104 -4.430 -0.480
O6 -1.353 -0.528 -1.630 0.309 -0.854 -0.789
C7 -1.318 0.536 -0.802 -2.393 1.984 2.652
C8 -2.021 1.696 -1.513 5.330 1.031 13.455
C9 -2.483 1.615 -2.598 -6.960 -0.138 -12.375
C10 0.012 0.968 -0.345 4.107 -0.040 -5.306
C11 0.996 1.089 -1.531 1.566 1.415 11.097
C12 2.321 1.474 -1.219 -0.115 0.116 -0.270
C13 2.749 1.705 0.099 -1.896 -0.458 2.398
C14 4.100 2.128 0.539 -10.863 -3.016 -3.099
N15 5.147 2.373 0.710 9.475 2.390 1.906
C16 1.734 1.485 1.159 7.059 2.652 0.859
C17 0.493 1.186 0.924 -3.529 -1.294 -2.378
H18 -0.380 -2.790 3.888 1.039 0.266 -0.877
H19 1.433 -2.223 3.550 -1.520 -0.346 -0.648
H20 0.824 -1.809 1.315 1.703 0.913 -1.966
H21 -1.952 -2.749 2.030 -1.729 -1.014 1.665
H22 -2.740 -2.422 -0.189 2.029 0.035 0.746
H23 0.144 -1.645 -0.693 2.246 1.117 0.327
H24 -0.820 -2.445 -1.817 -0.093 0.697 0.310
H25 -1.885 0.297 0.171 0.214 0.344 -1.170
H26 -2.059 2.566 -0.780 -0.129 -0.795 -1.455
H27 -2.551 0.678 -3.195 0.463 0.822 0.541
H28 -3.141 2.443 -3.005 1.114 -0.883 0.266
H29 0.719 0.999 -2.426 -2.344 -0.920 -6.951
H30 3.027 1.649 -2.024 -0.058 -0.120 0.013
H31 2.079 1.740 2.201 -0.418 -0.564 -1.161
H32 -0.206 1.010 1.656 -1.266 -0.132 2.070

**CO/C(CC(C)C)=N/CCl**

Energy above the relaxed shape: 0.303 eV

atom x y z Fx Fy Fz
C1 -2.118 -0.483 2.332 0.862 -0.943 -0.436
O2 -1.694 0.033 1.051 -0.046 0.062 0.597
C3 -0.397 0.321 0.950 2.082 -0.661 2.397
C4 -0.052 0.854 -0.379 -0.468 0.751 -0.365
C5 -0.250 -0.181 -1.486 -1.864 0.663 -0.406
C6 0.668 -1.331 -1.296 0.749 -1.325 0.314
C7 -0.039 0.499 -2.858 0.561 0.613 1.815
N8 0.404 0.092 1.973 -1.622 0.765 -1.238
C9 1.804 0.442 1.873 -0.594 -1.177 -0.380
Cl10 2.137 2.178 2.005 -0.027 0.390 0.035
H11 -3.168 -0.641 2.204 -0.524 -0.150 0.042
H12 -1.917 0.194 3.154 0.158 0.178 -0.141
H13 -1.577 -1.443 2.509 -0.519 0.736 0.029
H14 0.963 1.243 -0.411 0.017 -0.014 0.097
H15 -0.738 1.711 -0.497 0.291 -0.219 -0.344
H16 -1.326 -0.552 -1.402 1.266 0.466 -0.242
H17 1.726 -1.010 -1.346 -0.419 -0.194 -0.020
H18 0.492 -2.096 -2.064 0.202 0.215 0.065
H19 0.510 -1.850 -0.327 0.120 0.414 -0.414
H20 -0.709 1.335 -2.978 -0.298 0.256 -0.036
H21 0.985 0.904 -2.895 -0.254 -0.236 -0.145
H22 -0.196 -0.180 -3.641 -0.087 -0.950 -1.157
H23 2.189 0.107 0.901 0.364 0.135 0.448
H24 2.302 -0.041 2.722 0.049 0.227 -0.515

**C=C[C@H]1CC[C@H]1C#CC**

Energy above the relaxed shape: 0.519 eV

atom x y z Fx Fy Fz
C1 -3.011 -0.384 -0.656 0.072 -0.011 0.011
C2 -1.681 -0.303 -0.605 -0.049 0.035 -0.024
C3 -0.834 -1.047 0.360 -0.096 0.049 0.142
C4 0.302 -1.951 -0.176 0.027 0.105 0.026
C5 1.157 -1.536 1.037 -0.039 0.009 0.151
C6 0.254 -0.281 1.191 -0.915 0.779 3.071
C7 0.791 0.890 0.513 -0.111 -0.109 0.265
C8 1.243 1.849 -0.065 0.023 0.047 -0.031
C9 1.784 3.020 -0.750 -0.013 -0.008 -0.026
H10 -3.561 -1.010 0.035 -0.010 -0.009 0.012
H11 -3.582 0.168 -1.388 -0.004 0.009 -0.005
H12 -1.155 0.336 -1.307 -0.001 -0.006 0.006
H13 -1.460 -1.609 1.056 0.016 -0.011 -0.025
H14 0.076 -3.005 -0.318 -0.008 -0.015 0.021
H15 0.708 -1.541 -1.100 0.005 -0.004 -0.010
H16 1.016 -2.213 1.878 0.008 -0.008 -0.023
H17 2.216 -1.359 0.881 0.027 0.022 0.006
H18 -0.101 0.033 2.410 1.065 -0.866 -3.592
H19 1.769 3.890 -0.096 -0.003 -0.002 0.004
H20 2.812 2.848 -1.062 0.001 -0.005 0.002
H21 1.196 3.255 -1.637 0.010 -0.003 0.018